# Computed enthalpies of homolysis (isolated molecules, 298.15 K, some bonds left out, ±0.6 kcal/mol)

## CCC1(CCO)CCSCO1

| bond | radicals formed | enthalpy of homolysis (kcal/mol) |
| --- | --- | --- |
| C-C | methyl radical, [CH3] + [CH2]C1(CCO)CCSCO1 | 86.0 |
| C-C | [CH2]C1(CC)CCSCO1 + [CH2]O | 84.2 |
| C-O | [CH2]CC1(CC)CCSCO1 + hydroxyl radical, [OH] | 92.9 |
| C-H | [CH2]CC1(CCO)CCSCO1 + hydrogen atom, [H] | 99.1 |
| C-H | C[CH]C1(CCO)CCSCO1 + hydrogen atom, [H] | 94.8 |
| C-H | CCC1([CH]CO)CCSCO1 + hydrogen atom, [H] | 98.3 |
| C-H | CCC1(C[CH]O)CCSCO1 + hydrogen atom, [H] | 90.4 |
| O-H | CCC1(CC[O])CCSCO1 + hydrogen atom, [H] | 104.5 |
| C-H | CCC1(CCO)[CH]CSCO1 + hydrogen atom, [H] | 98.4 |
| C-H | CCC1(CCO)CCS[CH]O1 + hydrogen atom, [H] | 89.6 |

## CCC1(CF)OCC(NC(=O)c2cnsn2)CC(Br)S1

| bond | radicals formed | enthalpy of homolysis (kcal/mol) |
| --- | --- | --- |
| C-C | methyl radical, [CH3] + [CH2]C1(CF)OCC(NC(=O)c2cnsn2)CC(Br)S1 | 91.7 |
| C-C | ethyl radical, [CH2]C + O=C(NC1CO[C](CF)SC(Br)C1)c1cnsn1 | 81.7 |
| C-C | CC[C]1OCC(NC(=O)c2cnsn2)CC(Br)S1 + [CH2]F | 81.8 |
| C-F | [CH2]C1(CC)OCC(NC(=O)c2cnsn2)CC(Br)S1 + fluorine atom, [F] | 110.2 |
| C-N | CCC1(CF)OC[CH]CC(Br)S1 + [NH]C(=O)c1cnsn1 | 101.5 |
| C-N | CCC1(CF)OCC([NH])CC(Br)S1 + O=[C]c1cnsn1 | 104.7 |
| C-C | CCC1(CF)OCC(N[C]=O)CC(Br)S1 + [c]1cnsn1 | 106.2 |
| C-Br | CCC1(CF)OCC(NC(=O)c2cnsn2)C[CH]S1 + bromine atom, [Br] | 67.0 |
| C-H | [CH2]CC1(CF)OCC(NC(=O)c2cnsn2)CC(Br)S1 + hydrogen atom, [H] | 103.7 |
| C-H | C[CH]C1(CF)OCC(NC(=O)c2cnsn2)CC(Br)S1 + hydrogen atom, [H] | 99.8 |
| C-H | CCC1([CH]F)OCC(NC(=O)c2cnsn2)CC(Br)S1 + hydrogen atom, [H] | 101.1 |
| C-H | CCC1(CF)O[CH]C(NC(=O)c2cnsn2)CC(Br)S1 + hydrogen atom, [H] | 101.2 |
| C-H | CCC1(CF)OC[C](NC(=O)c2cnsn2)CC(Br)S1 + hydrogen atom, [H] | 95.0 |
| N-H | CCC1(CF)OCC([N]C(=O)c2cnsn2)CC(Br)S1 + hydrogen atom, [H] | 114.2 |
| C-H | CCC1(CF)OCC(NC(=O)c2[c]nsn2)CC(Br)S1 + hydrogen atom, [H] | 116.0 |
| C-H | CCC1(CF)OCC(NC(=O)c2cnsn2)[CH]C(Br)S1 + hydrogen atom, [H] | 101.0 |
| C-H | CCC1(CF)OCC(NC(=O)c2cnsn2)C[C](Br)S1 + hydrogen atom, [H] | 93.5 |